Bonds broken and formed, computed (gas phase, 298.15 K, bond dissociation enthalpies in kcal/mol, ±0.5 kcal/mol)

COC(=O)CCCCl + ammonia, N → COC(=O)CC(N)CCl + hydrogen, [H][H]
Broken: C-H in COC(=O)CCCCl 99.4, N-H in ammonia, N 107.2
Formed: C-N in COC(=O)CC(N)CCl 87.1, H-H in hydrogen, [H][H] 104.1
ΔH = 206.6 - 191.2 = 15.4 kcal/mol

CC#CC(=O)CCCl + hydrogen, [H][H] → chloromethane, CCl + CC#CC(C)=O
Broken: C-C in CC#CC(=O)CCCl 82.5, H-H in hydrogen, [H][H] 104.1
Formed: C-H in chloromethane, CCl 99.1, C-H in CC#CC(C)=O 96.1
ΔH = 186.6 - 195.2 = -8.6 kcal/mol